Isomers of C5H6F3NO2 (computed, isolated molecules, 298.15 K, ±0.9 kJ/mol)

| isomer | ΔH relative to the lowest isomer listed (kJ/mol) |
| --- | --- |
| O=N[C@H](CC(F)(F)F)[C@H]1CO1 | 0.8 |
| O=N[C@H](CC(F)(F)F)[C@@H]1CO1 | 0.0 |